Conformers, computed (gas phase, atoms numbered as in the SMILES, hydrogens last, ±0.004 eV)

**O=C(Nc1ccccc1)N[C@@H]1CSCC[C@H]1/C=N/O**

conformer: shape | relative energy (eV)
- 1: O1-C2-N3-C4 1°; C2-N3-C4-C5 168°; O1-C2-N10-C11 8°; C2-N10-C11-C12 -166°; C15-C16-C17-N18 127°; N10 on C11 axial; C17 on C16 axial | 0.000
- 2: O1-C2-N3-C4 -169°; C2-N3-C4-C5 -61°; O1-C2-N10-C11 17°; C2-N10-C11-C12 -149°; C15-C16-C17-N18 -125°; N10 on C11 equatorial; C17 on C16 equatorial | 0.009
- 3: O1-C2-N3-C4 180°; C2-N3-C4-C5 125°; O1-C2-N10-C11 -10°; C2-N10-C11-C12 71°; C15-C16-C17-N18 26°; N10 on C11 equatorial; C17 on C16 equatorial | 0.075
- 4: O1-C2-N3-C4 0°; C2-N3-C4-C5 -167°; O1-C2-N10-C11 -10°; C2-N10-C11-C12 -76°; C15-C16-C17-N18 1°; N10 on C11 equatorial; C17 on C16 equatorial | 0.107
- 5: O1-C2-N3-C4 0°; C2-N3-C4-C5 1°; O1-C2-N10-C11 7°; C2-N10-C11-C12 -169°; C15-C16-C17-N18 10° | 0.155

**O=C(Nc1ccccc1)N[C@@H]1CSCC[C@H]1/C=N\O**

- 1: O1-C2-N3-C4 0°; C2-N3-C4-C5 -7°; O1-C2-N10-C11 10°; C2-N10-C11-C12 -165°; C15-C16-C17-N18 -73°; N10 on C11 axial; C17 on C16 axial | 0.000
- 2: O1-C2-N3-C4 -178°; C2-N3-C4-C5 -59°; O1-C2-N10-C11 -15°; C2-N10-C11-C12 70°; C15-C16-C17-N18 79°; N10 on C11 equatorial; C17 on C16 equatorial | 0.026
- 3: O1-C2-N3-C4 3°; C2-N3-C4-C5 -29°; O1-C2-N10-C11 166°; C2-N10-C11-C12 -148°; C15-C16-C17-N18 -159°; hydrogen bond N3-H···O19 2.00 Å | 0.147
- 4: O1-C2-N3-C4 1°; C2-N3-C4-C5 -4°; O1-C2-N10-C11 9°; C2-N10-C11-C12 -174°; C15-C16-C17-N18 68° | 0.160
- 5: O1-C2-N3-C4 0°; C2-N3-C4-C5 169°; O1-C2-N10-C11 12°; C2-N10-C11-C12 -150°; C15-C16-C17-N18 -75° | 0.176

**COC(=O)c1c[nH]c2cc(C(=O)O)ccc12**

- 1: C1-O2-C3-O4 0°; O2-C3-C5-C6 1°; C9-C10-C11-O12 0°; C10-C11-O13-H23 -180° | 0.000
- 2: C1-O2-C3-O4 0°; O2-C3-C5-C6 -180°; C9-C10-C11-O12 1°; C10-C11-O13-H23 180° | 0.010
- 3: C1-O2-C3-O4 0°; O2-C3-C5-C6 0°; C9-C10-C11-O12 -180°; C10-C11-O13-H23 180° | 0.011
- 4: C1-O2-C3-O4 0°; O2-C3-C5-C6 180°; C9-C10-C11-O12 179°; C10-C11-O13-H23 180° | 0.018